## Computed electron affinities of radicals (gas phase, 298.15 K, ±0.02 eV)

| radical | anion | electron affinity (eV) |
| --- | --- | --- |
| [NH]C=CC(C=O)c1ccccc1 | [NH-]C=CC(C=O)c1ccccc1 | 1.862 |
| NC=C[C](C=O)c1ccccc1 | NC=C[C-](C=O)c1ccccc1 | 2.013 |
| [CH2]C(=O)c1cscc1Cl | [CH2-]C(=O)c1cscc1Cl | 2.201 |
| COC(=O)C=C[O] | COC(=O)C=C[O-] | 2.852 |
| C=CC1=Cc2cccc([N+](=O)[O-])c2[N]1 | C=Cc1cc2cccc([N+](=O)[O-])c2[n-]1 | 3.192 |